Distorted molecules, calculated forces (hartree/bohr, ±0.00018) and positions (bohr). Atoms in the order of the SMILES, hydrogens last

## O=[N+]([O-])C1=C[C@@H](c2ccc([N+](=O)[O-])cc2)C1

Energy above the relaxed shape: 0.0219 hartree

atom Fx Fy Fz x y z
O1 -0.0006 -0.0001 0.0001 1.148 -9.144 -0.416
N2 -0.0006 -0.0012 -0.0002 -0.829 -7.968 -0.165
O3 -0.0005 -0.0003 0.0010 -2.798 -8.794 0.717
C4 0.0172 0.0021 -0.0219 -0.808 -5.374 -0.992
C5 0.0126 0.0000 -0.0016 -2.620 -3.623 -1.044
C6 0.0059 -0.0083 -0.0169 -0.857 -1.701 -2.258
C7 0.0029 -0.0031 0.0000 -0.332 0.684 -0.818
C8 0.0003 0.0001 -0.0001 -0.065 2.972 -2.096
C9 -0.0003 0.0003 -0.0004 0.487 5.185 -0.798
C10 -0.0002 -0.0006 0.0000 0.765 5.068 1.801
N11 0.0003 0.0001 0.0003 1.348 7.396 3.193
O12 0.0000 0.0000 0.0000 1.517 9.352 1.979
O13 -0.0002 0.0001 -0.0002 1.632 7.230 5.479
C14 0.0000 0.0005 0.0004 0.507 2.827 3.135
C15 0.0000 -0.0002 -0.0007 -0.050 0.638 1.808
C16 -0.0648 0.0556 0.1736 1.339 -3.887 -2.348
H17 0.0015 0.0009 0.0022 -4.576 -3.571 -0.473
H18 -0.0035 0.0027 0.0002 -1.381 -1.262 -4.200
H19 0.0000 -0.0001 0.0001 -0.287 3.028 -4.127
H20 0.0000 -0.0001 0.0001 0.696 6.970 -1.758
H21 0.0000 -0.0001 -0.0001 0.736 2.828 5.161
H22 0.0001 -0.0002 0.0001 -0.268 -1.123 2.822
H23 -0.0117 -0.0096 -0.0269 2.812 -3.352 -0.871
H24 0.0416 -0.0383 -0.1091 1.969 -4.449 -3.946

## CC(C)CC(=O)/C=C\C(C)(C)C

Energy above the relaxed shape: 0.0786 hartree

atom Fx Fy Fz x y z
C1 0.0441 -0.0345 0.0515 4.993 -1.746 -3.846
C2 -0.0201 0.0427 -0.0191 3.390 -3.958 -2.835
C3 0.0079 -0.0971 0.0683 3.639 -6.021 -4.675
C4 -0.0120 0.0144 0.0137 0.588 -3.090 -2.724
C5 -0.0480 -0.0536 -0.0827 0.053 -1.102 -0.541
O6 0.0715 0.0243 0.0715 1.570 -0.694 0.977
C7 0.0114 -0.0248 -0.0334 -2.537 -0.144 -0.555
C8 -0.0239 0.0412 0.0182 -3.546 1.628 0.810
C9 -0.0542 -0.0402 0.0140 -2.526 3.286 2.935
C10 0.1001 0.0083 -0.1021 -0.447 4.882 2.332
C11 -0.0259 -0.0023 0.0229 -4.665 4.980 3.766
C12 -0.0313 -0.0093 0.0538 -1.803 1.561 5.119
H13 -0.0118 0.0042 -0.0489 4.425 -1.062 -5.571
H14 -0.0328 0.0170 -0.0057 7.072 -2.429 -3.838
H15 0.0045 0.0139 0.0178 4.824 -0.151 -2.641
H16 0.0015 -0.0015 0.0069 4.032 -4.490 -0.979
H17 0.0153 0.0303 -0.0185 2.504 -7.767 -3.865
H18 -0.0090 0.0151 -0.0056 5.562 -6.879 -4.741
H19 -0.0171 0.0148 -0.0533 2.919 -5.680 -6.420
H20 0.0075 -0.0119 0.0115 -0.051 -2.160 -4.522
H21 0.0150 0.0091 -0.0071 -0.806 -4.642 -2.301
H22 0.0010 -0.0037 0.0013 -3.726 -0.921 -2.033
H23 0.0036 0.0049 0.0077 -5.516 1.962 0.275
H24 0.0112 -0.0264 0.0525 -0.869 6.137 0.419
H25 -0.0422 0.0477 0.0198 1.286 3.397 1.625
H26 -0.0110 -0.0034 -0.0045 0.384 6.041 3.843
H27 0.0050 0.0065 -0.0168 -5.368 6.303 2.404
H28 0.0102 -0.0064 -0.0021 -6.403 4.041 4.440
H29 0.0031 0.0077 0.0096 -4.010 6.083 5.339
H30 -0.0037 0.0035 -0.0082 -0.240 0.253 4.844
H31 0.0002 -0.0070 -0.0118 -1.297 2.788 6.766
H32 0.0299 0.0166 -0.0210 -3.541 0.451 5.928